Enthalpies of isomers (calculated, gas phase, 298.15 K)

**C9H9NO (±0.5 kcal/mol)**

| isomer | ΔH relative to the lowest isomer listed (kcal/mol) |
| --- | --- |
| Cc1cccc2cc(O)[nH]c12 | 0.0 |
| C=Cc1ccc(C(N)=O)cc1 | 2.3 |
| OCc1cc2ccccc2[nH]1 | 4.7 |
| N#Cc1ccc(CCO)cc1 | 12.4 |
| COc1cccc2cc[nH]c12 | 12.8 |

**C7H9NO3S (±0.2 kcal/mol)**

| isomer | ΔH relative to the lowest isomer listed (kcal/mol) |
| --- | --- |
| C#CC[C@H]1C(=O)N[C@@H]1S(C)(=O)=O | 0.0 |
| C#CC[C@H]1C(=O)N[C@H]1S(C)(=O)=O | 1.6 |

**C9H18OSi (±0.5 kcal/mol)**

| isomer | ΔH relative to the lowest isomer listed (kcal/mol) |
| --- | --- |
| CC(C)CC(=C=O)[Si](C)(C)C | 0.0 |
| CC(C)C(=C=O)C[Si](C)(C)C | 9.4 |
| C[Si](C)(C)C(=O)CC1CCC1 | 18.8 |
| C=C([SiH3])CO/C=C/C(C)(C)C | 55.7 |

**C5H10BrN (±0.17 kcal/mol)**

| isomer | ΔH relative to the lowest isomer listed (kcal/mol) |
| --- | --- |
| NCC/C=C/CBr | 0.0 |
| NCC/C=C\CBr | 0.8 |